Isomers (calculated, gas phase, 298.15 K)

**C12H20 (±0.2 kcal/mol)**

isomer: ΔH relative to the lowest isomer listed (kcal/mol)
C=C(C)[C@@H]1C=CCC[C@H]1C(C)C: 0.0
C=C(C)[C@@H]1C=CCC[C@@H]1C(C)C: 2.3

**C8H14O2S (±0.5 kcal/mol)**

CS[C@@H]1CC[C@H](OC(C)=O)C1: 0.0
C=C[C@@H]1CC[C@H](S(C)(=O)=O)C1: 25.3
CC/C=C/[C@@H]1C[C@@H]1S(C)(=O)=O: 45.2
CS(=O)(=O)[C@@H]1C[C@H]1C1CCC1: 50.5
COC/C=C/[C@@H]1C[C@H]1[S@@](C)=O: 73.0

**C10H11FO2S (±0.6 kcal/mol)**

O=C(O)CCSCc1ccc(F)cc1: 0.0
CC(=O)OCSCc1ccc(F)cc1: 8.3
O=C(CCO)SCc1ccc(F)cc1: 13.2
COc1ccc(CSC(=O)CF)cc1: 25.1
OCCOC(=S)Cc1ccc(F)cc1: 26.5
CS(=O)(=O)C/C=C/c1cccc(F)c1: 29.1
FCCC(=S)OCOc1ccccc1: 32.8
COc1ccc(CC(=S)OCF)cc1: 34.0
C[S@@](=O)C[C@@H](C=O)c1ccc(F)cc1: 36.1
C=CS(=O)(=O)CCc1ccc(F)cc1: 36.2
FCCOC(=S)COc1ccccc1: 38.0
COCC(=S)OCc1ccc(F)cc1: 40.7

**C10H12NO3P (±0.7 kcal/mol)**

COP(=O)(OC)c1cccc(CC#N)c1: 0.0
CP(C)c1c(/C=N/O)cccc1C(=O)O: 75.8

**C8H10N2O2 (±0.5 kcal/mol)**

CCc1cncnc1C(=O)OC: 0.0
NC(=O)c1ccccc1CNO: 19.7

**C8H15N3 (±0.2 kcal/mol)**

C(=N\C1CNC1)/[C@@H]1CCCN1: 0.0
C(=N/C1CNC1)/[C@@H]1CCCN1: 4.8